Conformers (calculated, isolated molecules, atoms numbered as in the SMILES, hydrogens last, ±0.004 eV)

**O=C1NC(=O)[C@H](Oc2ccccc2)[C@H]1F**

| conformer | shape | ΔE (eV) |
| --- | --- | --- |
| 1 | C4-C6-O7-C8 92°; C6-O7-C8-C9 -24° | 0.000 |
| 2 | C4-C6-O7-C8 162°; C6-O7-C8-C9 -173° | 0.016 |
| 3 | C4-C6-O7-C8 91°; C6-O7-C8-C9 163° | 0.053 |
| 4 | C4-C6-O7-C8 87°; C6-O7-C8-C9 -13° | 0.054 |

**CCC[SiH2]N(C)C**

| conformer | shape | ΔE (eV) |
| --- | --- | --- |
| 1 | C1-C2-C3-Si4 177°; C2-C3-Si4-N5 -58°; C3-Si4-N5-C6 -69° | 0.000 |
| 2 | C1-C2-C3-Si4 -180°; C2-C3-Si4-N5 -180°; C3-Si4-N5-C6 77° | 0.011 |
| 3 | C1-C2-C3-Si4 180°; C2-C3-Si4-N5 -179°; C3-Si4-N5-C6 160° | 0.017 |
| 4 | C1-C2-C3-Si4 65°; C2-C3-Si4-N5 48°; C3-Si4-N5-C6 -89° | 0.019 |
| 5 | C1-C2-C3-Si4 177°; C2-C3-Si4-N5 90°; C3-Si4-N5-C6 169° | 0.039 |

**CC(=O)c1ccc(OC(=O)c2cncc(Br)n2)s1**

| conformer | shape | ΔE (eV) |
| --- | --- | --- |
| 1 | C1-C2-C4-C5 0°; C6-C7-O8-C9 -179°; C7-O8-C9-O10 0°; O8-C9-C11-C12 -178° | 0.000 |
| 2 | C1-C2-C4-C5 -178°; C6-C7-O8-C9 -179°; C7-O8-C9-O10 0°; O8-C9-C11-C12 -179° | 0.030 |
| 3 | C1-C2-C4-C5 1°; C6-C7-O8-C9 3°; C7-O8-C9-O10 -1°; O8-C9-C11-C12 -177° | 0.047 |
| 4 | C1-C2-C4-C5 0°; C6-C7-O8-C9 -82°; C7-O8-C9-O10 1°; O8-C9-C11-C12 178° | 0.072 |
| 5 | C1-C2-C4-C5 0°; C6-C7-O8-C9 -14°; C7-O8-C9-O10 1°; O8-C9-C11-C12 -2° | 0.088 |

**O=P(O)(O)O/C=C\Cc1ccccc1**

| conformer | shape | ΔE (eV) |
| --- | --- | --- |
| 1 | O1-P2-O3-H15 170°; O1-P2-O4-H16 -14°; O1-P2-O5-C6 -51°; P2-O5-C6-C7 -136°; C6-C7-C8-C9 63° | 0.000 |
| 2 | O1-P2-O3-H15 14°; O1-P2-O4-H16 58°; O1-P2-O5-C6 18°; P2-O5-C6-C7 -129°; C6-C7-C8-C9 46° | 0.015 |
| 3 | O1-P2-O3-H15 -32°; O1-P2-O4-H16 -27°; O1-P2-O5-C6 -43°; P2-O5-C6-C7 -144°; C6-C7-C8-C9 111° | 0.058 |
| 4 | O1-P2-O3-H15 -29°; O1-P2-O4-H16 -28°; O1-P2-O5-C6 -41°; P2-O5-C6-C7 -154°; C6-C7-C8-C9 -107° | 0.078 |
| 5 | O1-P2-O3-H15 -26°; O1-P2-O4-H16 -47°; O1-P2-O5-C6 177°; P2-O5-C6-C7 -173°; C6-C7-C8-C9 -115° | 0.126 |

**ON[C@]12O[C@H]1SC[C@H]2C(F)(F)F**

| conformer | shape | ΔE (eV) |
| --- | --- | --- |
| 1 | H13-O1-N2-C3 -49°; O1-N2-C3-O4 37°; C7-C8-C9-F10 -57° | 0.000 |
| 2 | H13-O1-N2-C3 -113°; O1-N2-C3-O4 63°; C7-C8-C9-F10 -52° | 0.043 |
| 3 | H13-O1-N2-C3 121°; O1-N2-C3-O4 158°; C7-C8-C9-F10 70° | 0.054 |
| 4 | H13-O1-N2-C3 52°; O1-N2-C3-O4 -63°; C7-C8-C9-F10 72° | 0.134 |

**ON[C@]12O[C@H]1SC[C@@H]2C(F)(F)F**

| conformer | shape | ΔE (eV) |
| --- | --- | --- |
| 1 | H13-O1-N2-C3 112°; O1-N2-C3-O4 -86°; C7-C8-C9-F10 53° | 0.000 |
| 2 | H13-O1-N2-C3 116°; O1-N2-C3-O4 134°; C7-C8-C9-F10 176° | 0.061 |
| 3 | H13-O1-N2-C3 -48°; O1-N2-C3-O4 38°; C7-C8-C9-F10 177°; hydrogen bond O1-H···O4 2.22 Å | 0.143 |
| 4 | H13-O1-N2-C3 -108°; O1-N2-C3-O4 58°; C7-C8-C9-F10 171° | 0.146 |
| 5 | H13-O1-N2-C3 117°; O1-N2-C3-O4 127°; C7-C8-C9-F10 -67° | 0.192 |